## Vibrations of C=C(/C=C\c1ccc(C#N)cc1)C(F)F, C12H9F2N (calculated, gas phase, harmonic)

Vibrational wavenumbers, cm⁻¹: 20, 36, 57, 75, 110, 130, 167, 202, 234, 271, 338, 389, 405, 410, 454, 511, 545, 551, 593, 644, 662, 681, 720, 744, 773, 792, 818, 853, 860, 916, 958, 980, 991, 996, 1000, 1040, 1085, 1129, 1139, 1191, 1204, 1224, 1248, 1304, 1312, 1340, 1373, 1382, 1432, 1447, 1472, 1546, 1601, 1657, 1686, 1697, 2280, 3110, 3151, 3155, 3177, 3187, 3197, 3211, 3212, 3245
Zero-point energy: 112.0 kcal/mol
Entropy at 298.15 K (vibrations below 60 cm^-1 counted as 60): 488.7 J/(mol K)
Rotational constants (GHz): 1.494, 0.271, 0.251